Relaxed molecules, calculated positions (Å). Atoms in no particular order

{"atoms": ["H", "H", "H", "C", "C", "C", "H", "O", "C", "H", "H", "N", "H", "C", "C", "H", "H", "H", "H"],
 "positions": [[-1.06, -1.82, 0.54], [-1.97, -0.42, -2.72], [2.55, -0.6, 2.25], [1.87, 0.23, 2.43], [-0.46, -1.31, -0.21], [-0.54, 0.71, -1.82], [0.31, 0.23, -2.3], [-0.49, -0.15, 2.46], [-0.71, 0.13, -0.43], [2.3, 1.11, 1.96], [-2.49, 1.06, -2.31], [-1.7, 0.56, -2.69], [1.48, -0.21, -0.18], [0.53, -0.3, 0.33], [0.53, -0.08, 1.8], [1.75, 0.4, 3.49], [-0.31, 1.77, -1.75], [-0.13, -1.91, -1.05], [-1.47, 0.58, 0.19]]}

Bonds of each atom but hydrogen, with their lengths:
C4: H3 1.09, H10 1.09, C15 1.51, H16 1.08
C5: H1 1.09, C9 1.48, C14 1.51, H18 1.08
C6: H7 1.09, C9 1.52, N12 1.46, H17 1.09
O8: C15 1.22
C9: C5 1.48, C6 1.52, C14 1.52, H19 1.08
N12: H2 1.02, C6 1.46, H11 1.01
C14: C5 1.51, C9 1.52, H13 1.08, C15 1.49
C15: C4 1.51, O8 1.22, C14 1.49

Double bond: O8=C15

SMILES: CC(=O)[C@H]1C[C@@H]1CN

Atoms in the order of the SMILES: C4, C15, O8, C14, C5, C9, C6, N12


{"atoms": ["C", "H", "H", "O", "H", "H", "N", "H", "C", "O", "H", "S", "O", "H", "H", "C", "O", "H", "C"],
 "positions": [[1.82, 1.06, 0.54], [0.05, -1.44, -2.24], [1.54, 1.88, 1.2], [-1.09, -2.33, 2.01], [1.52, -0.5, -1.87], [-1.2, 1.34, 1.58], [-1.31, -1.17, 1.75], [-1.02, -1.61, -0.25], [-0.43, 0.45, 0.08], [0.82, 0.05, 0.55], [0.67, -0.26, -3.41], [-0.45, 0.88, -1.7], [-1.54, -0.29, 2.59], [2.72, 0.58, 0.9], [-2.37, -0.48, 0.09], [-1.34, -0.75, 0.31], [-0.9, 1.61, 0.69], [1.97, 1.45, -0.47], [0.54, -0.48, -2.35]]}

Bonds of each atom but hydrogen, with their lengths:
C1: H3 1.09, O10 1.42, H14 1.08, H18 1.09
O4: N7 1.21
N7: O4 1.21, O13 1.24, C16 1.50
C9: O10 1.39, S12 1.83, C16 1.52, O17 1.39
O10: C1 1.42, C9 1.39
S12: C9 1.83, C19 1.80
O13: N7 1.24
C16: N7 1.50, H8 1.07, C9 1.52, H15 1.09
O17: H6 0.98, C9 1.39
C19: H2 1.08, H5 1.09, H11 1.09, S12 1.80

Double bond: O4=N7

SMILES: CO[C@](O)(C[N+](=O)[O-])SC

Atoms in the order of the SMILES: C1, O10, C9, O17, C16, N7, O4, O13, S12, C19


{"atoms": ["H", "O", "C", "C", "H", "H", "F", "C", "C", "H", "C", "H", "F", "H", "F", "H", "H", "H", "C", "C", "C", "C", "H", "Cl", "C", "O"],
 "positions": [[1.81, -4.5, -1.36], [-1.43, 1.94, 1.85], [0.15, -3.15, -1.38], [-0.59, 2.59, 0.91], [3.45, -2.72, -0.83], [2.69, -0.38, -0.55], [-1.74, 0.88, 3.7], [1.99, -1.17, -0.78], [1.49, -3.48, -1.24], [-2.17, 2.63, -0.52], [2.41, -2.48, -0.94], [-1.61, 0.24, -0.08], [0.03, 0.42, 2.56], [-0.58, -3.92, -1.61], [-0.1, 2.29, 3.6], [0.44, 2.26, 1.02], [-0.55, 2.88, -1.19], [-1.34, -1.61, -1.33], [0.64, -0.85, -0.92], [-0.29, -1.84, -1.22], [-0.81, 1.4, 2.92], [-1.13, 2.3, -0.47], [-1.45, 0.64, -1.8], [-0.6, 4.35, 1.21], [-1.04, 0.83, -0.8], [0.33, 0.47, -0.74]]}

Bonds of each atom but hydrogen, with their lengths:
O2: C4 1.42, C21 1.35
C3: C9 1.39, H14 1.09, C20 1.39
C4: O2 1.42, H16 1.09, C22 1.51, Cl24 1.79
F7: C21 1.32
C8: H6 1.08, C11 1.38, C19 1.39
C9: H1 1.08, C3 1.39, C11 1.39
C11: H5 1.07, C8 1.38, C9 1.39
F13: C21 1.34
F15: C21 1.33
C19: C8 1.39, C20 1.39, O26 1.37
C20: C3 1.39, H18 1.08, C19 1.39
C21: O2 1.35, F7 1.32, F13 1.34, F15 1.33
C22: C4 1.51, H10 1.09, H17 1.09, C25 1.51
Cl24: C4 1.79
C25: H12 1.09, C22 1.51, H23 1.10, O26 1.42
O26: C19 1.37, C25 1.42

Aromatic bonds: C3:C9, C3:C20, C8:C11, C8:C19, C9:C11, C19:C20

SMILES: FC(F)(F)O[C@H](Cl)CCOc1ccccc1

Atoms in the order of the SMILES: F13, C21, F7, F15, O2, C4, Cl24, C22, C25, O26, C19, C8, C11, C9, C3, C20


{"atoms": ["H", "C", "H", "H", "C", "H", "O", "C", "C", "O", "H", "C", "O", "H", "C", "H", "H", "H", "O", "O", "S", "H"],
 "positions": [[0.53, -1.52, -4.94], [0.25, 0.77, 0.57], [-0.47, -0.29, 4.21], [-1.25, 1.99, 2.33], [-0.57, 1.24, 2.72], [-1.36, 1.16, 4.68], [-2.42, -0.1, 3.52], [0.35, -0.78, -4.16], [1.03, 0.0, -1.61], [-0.31, 0.27, 1.68], [-0.7, -0.79, -3.87], [0.45, -0.29, -0.45], [0.8, -2.5, -2.27], [1.38, 0.99, -1.85], [-1.18, 0.47, 3.86], [0.37, 1.72, 3.0], [-2.27, -0.73, 2.81], [0.67, 0.21, -4.49], [0.54, 1.93, 0.42], [2.71, -1.18, -3.17], [1.33, -1.28, -2.78], [0.12, -1.3, -0.22]]}

Bonds of each atom but hydrogen, with their lengths:
C2: O10 1.34, C12 1.48, O19 1.21
C5: H4 1.08, O10 1.45, C15 1.50, H16 1.09
O7: C15 1.41, H17 0.96
C8: H1 1.09, H11 1.09, H18 1.09, S21 1.76
C9: C12 1.33, H14 1.08, S21 1.76
O10: C2 1.34, C5 1.45
C12: C2 1.48, C9 1.33, H22 1.09
O13: S21 1.42
C15: H3 1.10, C5 1.50, H6 1.09, O7 1.41
O19: C2 1.21
O20: S21 1.44
S21: C8 1.76, C9 1.76, O13 1.42, O20 1.44

Double bonds: C2=O19, C9=C12, O13=S21, O20=S21

SMILES: CS(=O)(=O)/C=C/C(=O)OCCO

Atoms in the order of the SMILES: C8, S21, O13, O20, C9, C12, C2, O19, O10, C5, C15, O7


{"atoms": ["H", "H", "C", "H", "C", "C", "C", "H", "H", "C", "C", "C", "H", "H", "H", "C", "C", "C", "C", "H", "H", "S"],
 "positions": [[2.11, -1.42, -2.65], [-1.75, 2.54, 2.89], [0.36, 0.31, 1.86], [3.43, -1.75, -1.39], [-1.59, 0.54, -1.82], [1.47, -0.58, 1.84], [-0.57, 1.07, 1.93], [-3.32, -0.61, -1.1], [-2.64, 1.41, 1.85], [0.2, -0.68, -0.96], [2.42, -1.45, -1.61], [-0.18, 0.4, -1.71], [1.95, -0.75, 2.8], [0.54, 1.09, -2.13], [-2.08, 1.33, -2.37], [2.01, -1.19, 0.77], [-2.26, -0.46, -1.17], [-1.72, 1.97, 1.95], [1.56, -1.12, -0.63], [2.89, -1.79, 0.93], [-1.66, 2.68, 1.12], [-1.18, -1.55, -0.41]]}

Bonds of each atom but hydrogen, with their lengths:
C3: C6 1.42, C7 1.20
C5: C12 1.42, H15 1.08, C17 1.37
C6: C3 1.42, H13 1.09, C16 1.34
C7: C3 1.20, C18 1.46
C10: C12 1.37, C19 1.47, S22 1.72
C11: H1 1.09, H4 1.08, C19 1.34
C12: C5 1.42, C10 1.37, H14 1.08
C16: C6 1.34, C19 1.47, H20 1.08
C17: C5 1.37, H8 1.07, S22 1.71
C18: H2 1.10, C7 1.46, H9 1.08, H21 1.09
C19: C10 1.47, C11 1.34, C16 1.47
S22: C10 1.72, C17 1.71

Double bonds: C6=C16, C11=C19
Triple bond: C3#C7
Aromatic bonds: C5:C12, C5:C17, C10:C12, C10:S22, C17:S22

SMILES: C=C(/C=C\C#CC)c1cccs1

Atoms in the order of the SMILES: C11, C19, C16, C6, C3, C7, C18, C10, C12, C5, C17, S22


{"atoms": ["H", "H", "H", "H", "C", "N", "H", "C", "H", "C", "C", "C", "C", "C", "H", "C", "H", "H", "H", "H", "C", "O", "H", "H", "H", "C", "C", "H", "C", "C"],
 "positions": [[-0.51, 1.98, -3.15], [-0.3, -1.91, -0.56], [3.48, -1.66, 2.22], [3.94, -2.11, 0.57], [0.9, -0.93, 1.68], [-2.98, 4.43, -3.1], [1.93, 0.99, 0.01], [-1.09, 1.57, -2.33], [1.17, -0.68, 2.7], [-2.61, 0.55, -0.24], [2.66, 0.31, 0.44], [-3.01, 1.72, -0.87], [2.04, -1.06, 0.72], [3.1, -2.03, 1.26], [3.51, 0.22, -0.25], [-0.7, 0.4, -1.7], [2.67, -3.02, 1.42], [0.19, -0.11, -2.02], [-1.86, -2.03, 0.23], [-0.99, -0.57, 3.15], [-2.25, 2.24, -1.92], [-1.39, -0.86, 2.33], [-3.2, 0.15, 0.57], [-3.9, 2.24, -0.56], [3.03, 0.75, 1.37], [-1.01, -1.37, 0.06], [-0.4, -1.06, 1.4], [1.67, -1.46, -0.23], [-1.46, -0.12, -0.65], [-2.65, 3.45, -2.57]]}

Bonds of each atom but hydrogen, with their lengths:
C5: H9 1.08, C13 1.50, C27 1.34
N6: C30 1.16
C8: H1 1.08, C16 1.38, C21 1.40
C10: C12 1.39, H23 1.08, C29 1.39
C11: H7 1.09, C13 1.53, H15 1.10, H25 1.09
C12: C10 1.39, C21 1.40, H24 1.08
C13: C5 1.50, C11 1.53, C14 1.53, H28 1.10
C14: H3 1.10, H4 1.09, C13 1.53, H17 1.09
C16: C8 1.38, H18 1.07, C29 1.40
C21: C8 1.40, C12 1.40, C30 1.43
O22: H20 0.96, C27 1.37
C26: H2 1.09, H19 1.09, C27 1.50, C29 1.51
C27: C5 1.34, O22 1.37, C26 1.50
C29: C10 1.39, C16 1.40, C26 1.51
C30: N6 1.16, C21 1.43

Double bond: C5=C27
Triple bond: N6#C30
Aromatic bonds: C8:C16, C8:C21, C10:C12, C10:C29, C12:C21, C16:C29

SMILES: CC(C)/C=C(/O)Cc1ccc(C#N)cc1

Atoms in the order of the SMILES: C14, C13, C11, C5, C27, O22, C26, C29, C10, C12, C21, C30, N6, C8, C16


{"atoms": ["H", "H", "C", "H", "H", "O", "N", "C", "H", "C", "H", "N", "C", "H", "C", "C", "H", "H", "C", "C", "C", "C", "N", "H", "H", "C", "C", "H", "C", "H"],
 "positions": [[0.67, -2.1, 2.05], [0.23, 3.83, 0.41], [-1.29, -2.94, 0.06], [1.61, -4.27, 0.36], [-0.58, -0.09, -1.11], [2.01, -0.96, -1.5], [-5.24, 3.07, -0.73], [-4.11, 2.81, -0.65], [1.88, 1.4, -1.24], [-0.93, 0.89, -0.82], [1.66, -3.38, -1.16], [1.67, -1.94, 1.96], [1.34, -3.33, -0.12], [-2.98, 0.49, -1.3], [-2.27, 1.21, -0.93], [-0.1, -3.15, -0.05], [1.98, 2.27, 0.3], [3.14, -2.39, 0.57], [-1.81, 3.43, -0.07], [-2.72, 2.48, -0.55], [-0.02, 1.83, -0.34], [-0.47, 3.1, 0.04], [1.68, 0.22, 0.42], [1.58, 0.11, 1.41], [-2.17, 4.4, 0.23], [1.91, -0.91, -0.28], [1.45, 1.48, -0.24], [2.13, -2.59, 2.58], [2.07, -2.17, 0.57], [-2.33, -2.78, 0.14]]}

Bonds of each atom but hydrogen, with their lengths:
C3: C16 1.21, H30 1.06
O6: C26 1.23
N7: C8 1.16
C8: N7 1.16, C20 1.43
C10: H5 1.08, C15 1.38, C21 1.39
N12: H1 1.02, H28 1.01, C29 1.46
C13: H4 1.09, H11 1.09, C16 1.45, C29 1.53
C15: C10 1.38, H14 1.08, C20 1.40
C16: C3 1.21, C13 1.45
C19: C20 1.40, C22 1.38, H25 1.08
C20: C8 1.43, C15 1.40, C19 1.40
C21: C10 1.39, C22 1.40, C27 1.51
C22: H2 1.08, C19 1.38, C21 1.40
N23: H24 1.00, C26 1.35, C27 1.44
C26: O6 1.23, N23 1.35, C29 1.53
C27: H9 1.09, H17 1.09, C21 1.51, N23 1.44
C29: N12 1.46, C13 1.53, H18 1.09, C26 1.53

Double bond: O6=C26
Triple bonds: C3#C16, N7#C8
Aromatic bonds: C10:C15, C10:C21, C15:C20, C19:C20, C19:C22, C21:C22

SMILES: C#CC[C@H](N)C(=O)NCc1ccc(C#N)cc1

Atoms in the order of the SMILES: C3, C16, C13, C29, N12, C26, O6, N23, C27, C21, C10, C15, C20, C8, N7, C19, C22


{"atoms": ["C", "N", "S", "H", "C", "C", "H", "H", "H", "N", "C", "C", "H", "H", "C", "H", "H", "C", "H", "O", "C", "F", "C", "C", "F", "C", "H", "F", "H"],
 "positions": [[0.16, -0.64, 1.45], [-0.41, 2.1, 1.17], [0.7, 3.09, -1.71], [-0.22, 3.06, 0.89], [-0.51, -4.37, 1.4], [-0.57, 1.26, -0.01], [2.62, 3.88, -2.82], [-1.92, -3.19, -0.56], [-1.26, 2.07, 1.72], [-2.73, 1.88, -1.39], [-1.78, 1.6, -0.8], [2.39, 2.96, -2.29], [1.56, 1.37, -0.28], [2.48, 2.11, -2.97], [-0.62, -0.21, 0.38], [0.79, -2.32, 2.63], [-1.99, -0.81, -1.17], [-0.55, -2.9, 1.07], [0.73, 0.08, 2.02], [0.7, 4.11, -0.62], [0.67, 1.46, -0.91], [0.02, -4.6, 2.6], [-1.33, -2.48, 0.0], [0.2, -1.99, 1.8], [-1.72, -4.92, 1.38], [-1.36, -1.14, -0.34], [3.05, 2.84, -1.43], [0.23, -5.04, 0.5], [0.69, 0.72, -1.71]]}

Bonds of each atom but hydrogen, with their lengths:
C1: C15 1.39, H19 1.08, C24 1.40
N2: H4 1.02, C6 1.46, H9 1.01
S3: C12 1.79, O20 1.49, C21 1.82
C5: C18 1.51, F22 1.33, F25 1.33, F28 1.34
C6: N2 1.46, C11 1.48, C15 1.52, C21 1.55
N10: C11 1.15
C11: C6 1.48, N10 1.15
C12: S3 1.79, H7 1.09, H14 1.09, H27 1.09
C15: C1 1.39, C6 1.52, C26 1.39
C18: C5 1.51, C23 1.39, C24 1.39
O20: S3 1.49
C21: S3 1.82, C6 1.55, H13 1.09, H29 1.09
F22: C5 1.33
C23: H8 1.08, C18 1.39, C26 1.38
C24: C1 1.40, H16 1.07, C18 1.39
F25: C5 1.33
C26: C15 1.39, H17 1.09, C23 1.38
F28: C5 1.34

Double bond: S3=O20
Triple bond: N10#C11
Aromatic bonds: C1:C15, C1:C24, C15:C26, C18:C23, C18:C24, C23:C26

SMILES: C[S@](=O)C[C@@](N)(C#N)c1ccc(C(F)(F)F)cc1

Atoms in the order of the SMILES: C12, S3, O20, C21, C6, N2, C11, N10, C15, C1, C24, C18, C5, F28, F25, F22, C23, C26